# Calculated bond dissociation enthalpies (gas phase, 298.15 K, some bonds left out, from a machine-learned potential, ±0.6 kcal/mol)

## CC(=O)Nc1cccc(C#N)c1

bond: radicals formed | bond dissociation enthalpy (kcal/mol)
C-C: CC(=O)Nc1c[c]ccc1 + [C]#N | 133.5
C-H: CC(=O)Nc1cc[c]c(C#N)c1 + [H] | 115.3
C-H: CC(=O)Nc1[c]c(C#N)ccc1 + [H] | 114.8
C-H: CC(=O)Nc1[c]ccc(C#N)c1 + [H] | 113.6
C-H: CC(=O)Nc1c[c]cc(C#N)c1 + [H] | 113.3
C-N: CC([NH])=O + N#Cc1c[c]ccc1 | 110.2
N-H: CC(=O)[N]c1cccc(C#N)c1 + [H] | 98.2
C-H: [CH2]C(=O)Nc1cccc(C#N)c1 + [H] | 98.0
C-C: [CH3] + N#Cc1cccc(N[C]=O)c1 | 88.7
C-N: C[C]=O + N#Cc1cccc([NH])c1 | 84.3

## CC(=O)Nc1cccc(C(C)C)c1

C-H: CC(=O)Nc1[c]ccc(C(C)C)c1 + [H] | 113.1
C-H: CC(=O)Nc1cc[c]c(C(C)C)c1 + [H] | 113.0
C-H: CC(=O)Nc1[c]c(C(C)C)ccc1 + [H] | 112.7
C-H: CC(=O)Nc1c[c]cc(C(C)C)c1 + [H] | 112.6
C-N: CC([NH])=O + CC(C)c1c[c]ccc1 | 109.8
C-H: [CH2]C(C)c1cccc(NC(C)=O)c1 + [H] | 101.8
C-C: CC(=O)Nc1c[c]ccc1 + C[CH]C | 101.0
C-H: [CH2]C(=O)Nc1cccc(C(C)C)c1 + [H] | 98.2
N-H: CC(=O)[N]c1cccc(C(C)C)c1 + [H] | 96.1
C-C: [CH3] + CC(C)c1cccc(N[C]=O)c1 | 87.7
C-N: C[C]=O + CC(C)c1cccc([NH])c1 | 83.0
C-C: C[CH]c1cccc(NC(C)=O)c1 + [CH3] | 76.6

## CC(=O)Nc1cccc(C(F)(F)F)c1

C-F: CC(=O)Nc1cccc([C](F)F)c1 + [F] | 119.4
C-H: CC(=O)Nc1cc[c]c(C(F)(F)F)c1 + [H] | 114.9
C-H: CC(=O)Nc1[c]c(C(F)(F)F)ccc1 + [H] | 114.4
C-H: CC(=O)Nc1[c]ccc(C(F)(F)F)c1 + [H] | 113.6
C-H: CC(=O)Nc1c[c]cc(C(F)(F)F)c1 + [H] | 113.2
C-C: CC(=O)Nc1c[c]ccc1 + F[C](F)F | 110.4
C-N: CC([NH])=O + FC(F)(F)c1c[c]ccc1 | 110.2
C-H: [CH2]C(=O)Nc1cccc(C(F)(F)F)c1 + [H] | 98.0
N-H: CC(=O)[N]c1cccc(C(F)(F)F)c1 + [H] | 97.6
C-C: [CH3] + O=[C]Nc1cccc(C(F)(F)F)c1 | 88.4
C-N: C[C]=O + [NH]c1cccc(C(F)(F)F)c1 | 83.9

## CC(=O)Nc1cccc(C2CC2)c1

C-H: CC(=O)Nc1[c]ccc(C2CC2)c1 + [H] | 113.4
C-H: CC(=O)Nc1cc[c]c(C2CC2)c1 + [H] | 113.2
C-C: CC(=O)Nc1c[c]ccc1 + [CH]1CC1 | 113.0
C-H: CC(=O)Nc1c[c]cc(C2CC2)c1 + [H] | 112.9
C-H: CC(=O)Nc1[c]c(C2CC2)ccc1 + [H] | 112.4
C-N: CC([NH])=O + [c]1cccc(C2CC2)c1 | 110.0
C-H: CC(=O)Nc1cccc(C2[CH]C2)c1 + [H] | 108.2
C-H: CC(=O)Nc1cccc([C]2CC2)c1 + [H] | 98.2
C-H: [CH2]C(=O)Nc1cccc(C2CC2)c1 + [H] | 98.2
N-H: CC(=O)[N]c1cccc(C2CC2)c1 + [H] | 96.2
C-C: [CH3] + O=[C]Nc1cccc(C2CC2)c1 | 87.7
C-N: C[C]=O + [NH]c1cccc(C2CC2)c1 | 83.3

## CC(=O)Nc1cccc(Cl)c1

C-H: CC(=O)Nc1cc[c]c(Cl)c1 + [H] | 115.2
C-H: CC(=O)Nc1[c]c(Cl)ccc1 + [H] | 114.8
C-H: CC(=O)Nc1[c]ccc(Cl)c1 + [H] | 113.7
C-H: CC(=O)Nc1c[c]cc(Cl)c1 + [H] | 112.8
C-N: CC([NH])=O + Clc1c[c]ccc1 | 109.6
C-H: [CH2]C(=O)Nc1cccc(Cl)c1 + [H] | 98.0
N-H: CC(=O)[N]c1cccc(Cl)c1 + [H] | 97.1
C-Cl: CC(=O)Nc1c[c]ccc1 + [Cl] | 96.7
C-C: [CH3] + O=[C]Nc1cccc(Cl)c1 | 88.2
C-N: C[C]=O + [NH]c1cccc(Cl)c1 | 83.4

## CC(=O)Nc1cccc(F)c1

C-F: CC(=O)Nc1c[c]ccc1 + [F] | 126.6
C-H: CC(=O)Nc1[c]c(F)ccc1 + [H] | 116.0
C-H: CC(=O)Nc1cc[c]c(F)c1 + [H] | 116.0
C-H: CC(=O)Nc1[c]ccc(F)c1 + [H] | 113.9
C-H: CC(=O)Nc1c[c]cc(F)c1 + [H] | 113.2
C-N: CC([NH])=O + Fc1c[c]ccc1 | 109.9
C-H: [CH2]C(=O)Nc1cccc(F)c1 + [H] | 98.0
N-H: CC(=O)[N]c1cccc(F)c1 + [H] | 97.1
C-C: [CH3] + O=[C]Nc1cccc(F)c1 | 88.2
C-N: C[C]=O + [NH]c1cccc(F)c1 | 83.5